Calculated bonds broken and formed (isolated molecules, 298.15 K, bond dissociation enthalpies in kcal/mol, from a machine-learned potential, ±0.5 kcal/mol)

C=CC1(C)CCCC1 + hydrogen peroxide, OO -> C=C(O)C1(C)CCCC1 + water, O: ΔH -69.7 kcal/mol
  broken: C-H in C=CC1(C)CCCC1 107.3, O-O in hydrogen peroxide, OO 50.1
  formed: C-O in C=C(O)C1(C)CCCC1 108.5, H-O in water, O 118.6